## Calculated proton affinities of CC(=O)C=NOC(C)=O (gas phase, 298.15 K, from a machine-learned potential, ±2 kJ/mol)

ion formed: atom, proton affinity (kJ/mol)
- CC(=O)C=[NH+]OC(C)=O: N, 844.8
- CC(=O)ON=CC(C)=[OH+]: O, 823.6